# Isomers (computed, isolated molecules, 298.15 K, from a machine-learned potential, ±1.1 kJ/mol)

## C12H17BrN3O6PS

isomer: enthalpy above the lowest of these (kJ/mol)
- CNCc1c([N+](=O)[O-])c(O)c(Br)c(S(=O)(=O)C/C=N\O)c1P(C)C: 1
- CNCc1c([N+](=O)[O-])c(O)c(Br)c(S(=O)(=O)C/C=N/O)c1P(C)C: 0

## C5H11NO2

- O[C@@H]1CCC[C@@H](O)N1: 1
- O[C@@H]1CCC[C@H](O)N1: 0